Heats of reaction (calculated, isolated molecules, 298.15 K, from a machine-learned potential, ±4 kJ/mol)

| reaction | type | heat of reaction (kJ/mol) | Gibbs energy of reaction (kJ/mol) |
| --- | --- | --- | --- |
| CC(CBr)(c1cn[nH]c1)C(C=NO)C(F)(F)F + nitric acid (O[N+](=O)[O-]) ⇌ CC(CBr)(c1c[nH]nc1[N+](=O)[O-])C(C=NO)C(F)(F)F + water (O) | nitration of the aromatic ring with nitric acid | -94.1 | -86.1 |
| CC(CBr)(c1cn[nH]c1)C(C=NO)C(F)(F)F + chlorine (ClCl) ⇌ CC(CBr)(c1cn[nH]c1Cl)C(C=NO)C(F)(F)F + hydrogen chloride (Cl) | chlorination of the aromatic ring | -102.2 | -98.1 |
| CC(CBr)(c1cn[nH]c1)C(C=NO)C(F)(F)F + chlorine (ClCl) ⇌ CC(CBr)(c1cn[nH]c1)C(Cl)(C=NO)C(F)(F)F + hydrogen chloride (Cl) | chlorination of a saturated carbon | -83.1 | -78.5 |
| CC(CBr)(c1cn[nH]c1)C(C=NO)C(F)(F)F + hydrogen chloride (Cl) ⇌ CC(CCl)(c1cn[nH]c1)C(C=NO)C(F)(F)F + hydrogen bromide (Br) | exchange of bromine for chlorine | 10.1 | 8.9 |